## Geometry and vibrations, calculated (gas phase, Å, at the energy minimum)

### C=C[C@@H](CCO)O/C=C\C=O, C8H12O3

Harmonic vibrations (cm^-1): 25, 50, 75, 100, 107, 144, 155, 211, 248, 258, 310, 338, 393, 424, 466, 533, 598, 658, 712, 794, 830, 929, 951, 958, 964, 983, 1020, 1022, 1052, 1073, 1107, 1112, 1166, 1181, 1216, 1259, 1281, 1301, 1313, 1340, 1387, 1398, 1407, 1454, 1457, 1464, 1470, 1530, 1676, 1696, 1733, 2968, 3025, 3036, 3054, 3072, 3109, 3154, 3157, 3164, 3220, 3251, 3862
Zero-point energy: 119.2 kcal/mol
Entropy at 298.15 K (vibrations below 60 cm^-1 counted as 60): 465.8 J/(mol K)
Rotational constants (GHz): 1.368, 0.624, 0.481

23
C8H12O3
C 1.157 -0.621 2.409
C 1.694 -0.546 1.194
C 0.946 -0.192 -0.055
C 0.897 -1.354 -1.033
C 0.258 -0.974 -2.350
O 1.055 0.053 -2.929
O -0.411 0.165 0.226
C -0.596 1.421 0.670
C -1.798 1.886 1.049
C -3.008 1.074 1.035
O -4.099 1.492 1.371
H 0.110 -0.413 2.578
H 1.759 -0.893 3.263
H 2.747 -0.760 1.049
H 1.429 0.656 -0.550
H 0.341 -2.174 -0.575
H 1.916 -1.699 -1.213
H 0.220 -1.848 -3.004
H -0.762 -0.622 -2.180
H 0.625 0.359 -3.729
H 0.289 2.046 0.697
H -1.880 2.911 1.378
H -2.888 0.033 0.697

### C=C[C@@H](CCO)O/C=C/CC, C9H16O2

Harmonic vibrations (cm^-1): 43, 53, 62, 77, 122, 131, 173, 205, 231, 238, 282, 343, 360, 387, 424, 497, 505, 523, 639, 686, 782, 820, 821, 908, 922, 933, 944, 959, 996, 1018, 1034, 1065, 1096, 1106, 1131, 1159, 1172, 1208, 1238, 1252, 1288, 1308, 1316, 1327, 1358, 1361, 1387, 1389, 1401, 1414, 1454, 1462, 1471, 1491, 1505, 1513, 1520, 1694, 1710, 2989, 3016, 3029, 3036, 3045, 3071, 3096, 3098, 3113, 3119, 3140, 3160, 3188, 3194, 3237, 3806
Zero-point energy: 149.0 kcal/mol
Entropy at 298.15 K (vibrations below 60 cm^-1 counted as 60): 477.6 J/(mol K)
Rotational constants (GHz): 1.629, 0.570, 0.449

27
C9H16O2
C -0.037 0.059 -2.680
C -0.877 -0.024 -1.652
C -0.817 0.865 -0.447
C -1.914 1.919 -0.485
C -1.941 2.817 0.743
O -2.522 2.197 1.873
O -1.015 0.109 0.755
C 0.005 -0.695 1.174
C 1.209 -0.862 0.626
C 2.223 -1.795 1.215
C 2.590 -2.922 0.254
H -0.152 -0.565 -3.554
H 0.789 0.759 -2.675
H -1.697 -0.733 -1.663
H 0.158 1.362 -0.390
H -1.744 2.526 -1.377
H -2.885 1.434 -0.596
H -0.924 3.161 0.968
H -2.546 3.698 0.539
H -2.104 1.334 1.951
H -0.283 -1.217 2.077
H 1.478 -0.357 -0.291
H 1.836 -2.212 2.147
H 3.125 -1.237 1.474
H 1.717 -3.530 0.023
H 2.971 -2.519 -0.685
H 3.358 -3.569 0.678